## Computed conformers of FC(F)[SiH2]OC[C@H]1CO1 (isolated molecules, atoms numbered as in the SMILES, hydrogens last, ±0.4 kJ/mol)

conformer: shape | ΔE (kJ/mol)
- 1: F1-C2-Si4-O5 -53°; C2-Si4-O5-C6 -83°; Si4-O5-C6-C7 76°; O5-C6-C7-C8 -144° | 0.00
- 2: F1-C2-Si4-O5 -64°; C2-Si4-O5-C6 49°; Si4-O5-C6-C7 -103°; O5-C6-C7-C8 -26° | 1.32
- 3: F1-C2-Si4-O5 -61°; C2-Si4-O5-C6 76°; Si4-O5-C6-C7 101°; O5-C6-C7-C8 -149° | 7.08
- 4: F1-C2-Si4-O5 61°; C2-Si4-O5-C6 -73°; Si4-O5-C6-C7 176°; O5-C6-C7-C8 -153° | 8.41